Conformers, calculated (isolated molecules, atoms numbered as in the SMILES, hydrogens last, ±0.1 kcal/mol)

CC(=O)N[C@@H]1CC[C@H](C)C[C@@H]1S:

conformer,shape,ΔE (kcal/mol)
1,C1-C2-N4-C5 -169°; C2-N4-C5-C6 -76°; C10-C11-S12-H29 -175°; N4 on C5 axial; C9 on C8 equatorial; S12 on C11 equatorial,0.00
2,C1-C2-N4-C5 -173°; C2-N4-C5-C6 -77°; C10-C11-S12-H29 51°; N4 on C5 axial; C9 on C8 equatorial; S12 on C11 equatorial,0.55
3,C1-C2-N4-C5 -170°; C2-N4-C5-C6 -79°; C10-C11-S12-H29 -39°; N4 on C5 axial; C9 on C8 equatorial; S12 on C11 equatorial,1.59
4,C1-C2-N4-C5 1°; C2-N4-C5-C6 -125°; C10-C11-S12-H29 -64°; N4 on C5 axial; C9 on C8 equatorial; S12 on C11 equatorial,2.07
5,C1-C2-N4-C5 -8°; C2-N4-C5-C6 -90°; C10-C11-S12-H29 75°; N4 on C5 axial; C9 on C8 equatorial; S12 on C11 equatorial,3.74

CC(=O)N[C@@H]1CC[C@H](C)C[C@H]1S:

conformer,shape,ΔE (kcal/mol)
1,C1-C2-N4-C5 -174°; C2-N4-C5-C6 -75°; C10-C11-S12-H29 69°; N4 on C5 equatorial; C9 on C8 axial; S12 on C11 equatorial,0.00
2,C1-C2-N4-C5 177°; C2-N4-C5-C6 67°; C10-C11-S12-H29 -167°; N4 on C5 equatorial; C9 on C8 axial; S12 on C11 equatorial,0.37
3,C1-C2-N4-C5 -180°; C2-N4-C5-C6 -163°; C10-C11-S12-H29 55°; N4 on C5 axial; C9 on C8 equatorial; S12 on C11 axial,0.41
4,C1-C2-N4-C5 172°; C2-N4-C5-C6 -81°; C10-C11-S12-H29 167°; N4 on C5 equatorial; C9 on C8 axial; S12 on C11 equatorial,1.05
5,C1-C2-N4-C5 178°; C2-N4-C5-C6 65°; C10-C11-S12-H29 -43°; N4 on C5 equatorial; C9 on C8 axial; S12 on C11 equatorial,1.21

FC(F)(F)[C@@H]1C[C@@H]2CCC[C@@H]21:

conformer,shape,ΔE (kcal/mol)
1,F1-C2-C5-C6 169°,0.00
2,F1-C2-C5-C6 -75°,2.40

FC(F)(F)[C@@H]1C[C@H]2CCC[C@H]21:

conformer,shape,ΔE (kcal/mol)
1,F1-C2-C5-C6 -70°,0.00
2,F1-C2-C5-C6 172°,2.62